Effects of one substituent, calculated (gas phase, 298.15 K, from a machine-learned potential, ±0.02 eV)

**Bond dissociation enthalpy**

substituent: molecule, product, bond dissociation enthalpy (eV)
amino: NCC(=O)C(=O)CCCl, NCC(=O)[C]=O + [CH2]CCl, 3.581
acetyl: CC(=O)CC(=O)C(=O)CCCl, CC(=O)CC(=O)[C]=O + [CH2]CCl, 3.582
carboxy: O=C(O)CC(=O)C(=O)CCCl, O=[C]C(=O)CC(=O)O + [CH2]CCl, 3.584
H: CC(=O)C(=O)CCCl, CC(=O)[C]=O + [CH2]CCl, 3.598
silyl: O=C(C[SiH3])C(=O)CCCl, O=[C]C(=O)C[SiH3] + [CH2]CCl, 3.609
cyano: N#CCC(=O)C(=O)CCCl, N#CCC(=O)[C]=O + [CH2]CCl, 3.615
methoxymethyl: COCCC(=O)C(=O)CCCl, COCCC(=O)[C]=O + [CH2]CCl, 3.642

mercapto: O=CN(CS)CBr, [CH]=O + SC[N]CBr, 4.047
H: CN(C=O)CBr, C[N]CBr + [CH]=O, 4.095
trifluoromethoxy: O=CN(CBr)COC(F)(F)F, [CH]=O + FC(F)(F)OC[N]CBr, 4.097
4-pyridyl: O=CN(CBr)Cc1ccncc1, [CH]=O + BrC[N]Cc1ccncc1, 4.118
4-cyanophenyl: N#Cc1ccc(CN(C=O)CBr)cc1, N#Cc1ccc(C[N]CBr)cc1 + [CH]=O, 4.127
2-thienyl: O=CN(CBr)Cc1cccs1, [CH]=O + BrC[N]Cc1cccs1, 4.132
4-aminophenyl: Nc1ccc(CN(C=O)CBr)cc1, Nc1ccc(C[N]CBr)cc1 + [CH]=O, 4.134
benzyl: O=CN(CBr)CCc1ccccc1, [CH]=O + BrC[N]CCc1ccccc1, 4.152

**Deprotonation enthalpy**

substituent: molecule, product, deprotonation enthalpy (eV)
methylsulfonyl: CSCC(=O)c1cccc(S(C)(=O)=O)c1, CS[CH-]C(=O)c1cccc(S(C)(=O)=O)c1, 14.890
carboxy: CSCC(=O)c1cccc(C(=O)O)c1, CS[CH-]C(=O)c1cccc(C(=O)O)c1, 15.032
acetoxy: CSCC(=O)c1cccc(OC(C)=O)c1, CS[CH-]C(=O)c1cccc(OC(C)=O)c1, 15.152
hydroxy: CSCC(=O)c1cccc(O)c1, CS[CH-]C(=O)c1cccc(O)c1, 15.160
vinyl: C=Cc1cccc(C(=O)CSC)c1, C=Cc1cccc(C(=O)[CH-]SC)c1, 15.185
ethyl: CCc1cccc(C(=O)CSC)c1, CCc1cccc(C(=O)[CH-]SC)c1, 15.258
isopropyl: CSCC(=O)c1cccc(C(C)C)c1, CS[CH-]C(=O)c1cccc(C(C)C)c1, 15.260
dimethylamino: CSCC(=O)c1cccc(N(C)C)c1, CS[CH-]C(=O)c1cccc(N(C)C)c1, 15.306